# Conformers, calculated (gas phase, atoms numbered as in the SMILES, hydrogens last, from a machine-learned potential, ±0.4 kJ/mol)

## O=CN(C[SiH3])CCl

conformer,shape,ΔE (kJ/mol)
1,O1-C2-N3-C4 6°; C2-N3-C4-Si5 -106°; C2-N3-C6-Cl7 -96°,0.00
2,O1-C2-N3-C4 -6°; C2-N3-C4-Si5 -77°; C2-N3-C6-Cl7 95°,1.49
3,O1-C2-N3-C4 -172°; C2-N3-C4-Si5 -121°; C2-N3-C6-Cl7 -96°,5.08
4,O1-C2-N3-C4 -176°; C2-N3-C4-Si5 117°; C2-N3-C6-Cl7 -93°,6.86

## NC(=O)c1cccc(NNC(F)(F)F)c1

conformer,shape,ΔE (kJ/mol)
1,H16-N1-C2-O3 161°; N1-C2-C4-C5 -19°; C7-C8-N9-N10 -26°; C8-N9-N10-C11 140°; N9-N10-C11-F12 173°,0.00
2,H16-N1-C2-O3 160°; N1-C2-C4-C5 -22°; C7-C8-N9-N10 -158°; C8-N9-N10-C11 -103°; N9-N10-C11-F12 53°,0.87
3,H16-N1-C2-O3 -161°; N1-C2-C4-C5 16°; C7-C8-N9-N10 -28°; C8-N9-N10-C11 140°; N9-N10-C11-F12 174°,0.89
4,H16-N1-C2-O3 -10°; N1-C2-C4-C5 22°; C7-C8-N9-N10 163°; C8-N9-N10-C11 142°; N9-N10-C11-F12 55°,2.76
5,H16-N1-C2-O3 -162°; N1-C2-C4-C5 -163°; C7-C8-N9-N10 155°; C8-N9-N10-C11 141°; N9-N10-C11-F12 55°,2.99